**Computed molecules in contact (gas phase, best geometry found, against the relaxed molecules far apart, from a machine-learned potential, ±0.1 kcal/mol)**

| pair | interaction energy (kcal/mol) | closest contact |
| --- | --- | --- |
| CN(C)C with CBr | -4.2 | N···H 2.38 Å |

18
CN(C)C and CBr, interaction energy -4.2 kcal/mol
C -0.32 1.83 0.90
N -0.28 0.57 0.18
C -0.56 0.78 -1.23
C -1.25 -0.36 0.74
H -1.31 2.31 0.84
H 0.42 2.51 0.49
H -0.10 1.66 1.95
H 0.18 1.47 -1.64
H -0.48 -0.16 -1.76
H -1.56 1.20 -1.39
H -2.28 0.02 0.67
H -1.20 -1.31 0.21
H -1.02 -0.54 1.79
C 2.06 -1.89 -0.23
Br 0.96 -2.94 -1.43
H 2.26 -2.50 0.64
H 1.50 -0.99 0.02
H 2.98 -1.65 -0.76